**Calculated isomers (isolated molecules, 298.15 K, ±0.3 kcal/mol)**

**C13H13N3O**

| isomer | relative enthalpy (kcal/mol) |
| --- | --- |
| C(=C\[C@H]1CNc2ncncc2C1)/c1ccco1 | 0.0 |
| C(=C/[C@H]1CNc2ncncc2C1)/c1ccco1 | 1.2 |

**C15H16FN5**

| isomer | relative enthalpy (kcal/mol) |
| --- | --- |
| CC(C)(C)n1cc2cccc(/C=C(/F)c3ncn[nH]3)c2n1 | 2.8 |
| CC(C)(C)n1cc2cccc(/C=C(\F)c3ncn[nH]3)c2n1 | 0.0 |

**C7H12OS2**

| isomer | relative enthalpy (kcal/mol) |
| --- | --- |
| CSC/C=C/C(=O)CSC | 0.0 |
| CSC/C=C\C(=O)CSC | 0.5 |